# Computed geometry and vibrations (gas phase, Å, at the energy minimum)

## COC/C=C/C=N, C5H9NO

Harmonic vibrations (cm^-1): 78, 115, 130, 157, 232, 286, 293, 351, 531, 652, 721, 873, 934, 1002, 1042, 1073, 1090, 1101, 1176, 1188, 1223, 1261, 1270, 1282, 1329, 1417, 1428, 1482, 1501, 1504, 1521, 1655, 1716, 2959, 2982, 2996, 3036, 3053, 3147, 3147, 3211, 3474
Zero-point energy: 357 kJ/mol
Entropy at 298.15 K (vibrations below 60 cm^-1 counted as 60): 370.6 J/(mol K)
Rotational constants (GHz): 9.095, 1.031, 0.937

16
C5H9NO
C 0.914 2.114 -1.772
O 0.458 0.955 -1.114
C 0.300 1.175 0.262
C -0.174 -0.066 0.938
C -0.415 -1.227 0.322
C -0.877 -2.393 1.063
N -1.110 -3.502 0.471
H 1.010 1.870 -2.826
H 1.887 2.430 -1.386
H 0.205 2.939 -1.656
H 1.252 1.495 0.710
H -0.420 1.986 0.439
H -0.322 0.014 2.010
H -0.275 -1.335 -0.744
H -1.009 -2.256 2.140
H -1.423 -4.200 1.142

## COC/C=C\C=N, C5H9NO

Harmonic vibrations (cm^-1): 29, 112, 131, 195, 216, 291, 387, 413, 488, 638, 732, 865, 945, 971, 1006, 1021, 1100, 1106, 1152, 1186, 1215, 1242, 1285, 1317, 1368, 1412, 1447, 1478, 1498, 1503, 1518, 1637, 1703, 2998, 3025, 3061, 3080, 3094, 3146, 3159, 3183, 3472
Zero-point energy: 358 kJ/mol
Entropy at 298.15 K (vibrations below 60 cm^-1 counted as 60): 369.4 J/(mol K)
Rotational constants (GHz): 5.763, 1.280, 1.170

16
C5H9NO
C 1.166 1.147 -1.568
O 2.022 0.425 -0.708
C 1.317 -0.522 0.072
C 0.493 0.142 1.133
C -0.827 0.027 1.334
C -1.748 -0.775 0.533
N -2.991 -0.799 0.835
H 1.789 1.831 -2.136
H 0.419 1.717 -1.010
H 0.649 0.473 -2.258
H 2.081 -1.141 0.541
H 0.714 -1.165 -0.575
H 1.057 0.794 1.791
H -1.297 0.564 2.148
H -1.343 -1.328 -0.314
H -3.501 -1.389 0.182